Relaxed molecules: calculated positions (Å); atoms in no particular order

Positions:
H1 3.742 -2.739 -0.994
C2 0.174 0.450 0.873
O3 0.882 -0.468 0.172
S4 0.586 0.427 -2.336
H5 2.068 1.019 -0.615
C6 -3.090 1.571 1.684
H7 0.436 1.490 0.732
S8 -1.608 1.326 2.614
O9 -1.969 0.793 3.893
H10 3.391 -0.578 -2.055
C11 -0.126 -1.207 -2.516
O12 -0.484 1.297 -1.787
H13 0.643 -1.908 -2.833
O14 -0.841 2.536 2.518
H15 -0.567 -1.505 -1.569
C16 2.745 -0.913 -1.252
H17 -3.647 0.638 1.654
H18 -0.892 -1.112 -3.282
H19 -2.822 1.905 0.687
C20 2.937 -2.096 -0.672
C21 1.665 0.037 -0.876
H22 -3.658 2.334 2.212
H23 -1.087 -0.942 1.891
H24 2.303 -2.435 0.133
C25 -0.780 0.080 1.726

Bonds of each atom but hydrogen, with their lengths:
C2: O3 1.355, H7 1.082, C25 1.332
O3: C2 1.355, C21 1.402
S4: C11 1.791, O12 1.484, C21 1.857
C6: S8 1.767, H17 1.087, H19 1.085, H22 1.088
S8: C6 1.767, O9 1.432, O14 1.436, C25 1.740
O9: S8 1.432
C11: S4 1.791, H13 1.088, H15 1.086, H18 1.087
O12: S4 1.484
O14: S8 1.436
C16: H10 1.084, C20 1.331, C21 1.487
C20: H1 1.079, C16 1.331, H24 1.079
C21: O3 1.402, S4 1.857, H5 1.093, C16 1.487
C25: C2 1.332, S8 1.740, H23 1.080

Double bonds: C2=C25, S4=O12, S8=O9, S8=O14, C16=C20

C21 [C@H]: H5, O3, S4 anticlockwise seen from C16
C2=C25 E: O3 and S8 on opposite sides

SMILES: C=C[C@H](O/C=C/S(C)(=O)=O)[S@@](C)=O

Atoms in the order of the SMILES: C20, C16, C21, O3, C2, C25, S8, C6, O14, O9, S4, C11, O12

---

Positions:
H1 -2.627 -1.463 -3.265
C2 2.696 3.567 2.212
H3 -1.008 0.071 1.145
C4 2.651 2.387 1.952
C5 -2.259 -1.125 -2.308
Cl6 -4.499 0.378 -2.186
H7 -3.145 0.920 0.246
C8 0.720 -1.669 -0.080
C9 2.616 0.996 1.667
C10 1.673 0.423 0.890
C11 -2.548 0.228 -0.328
H12 0.909 1.050 0.450
C13 -0.562 -1.146 -0.570
C14 1.673 -0.992 0.592
H15 0.916 -2.710 -0.308
C16 -1.337 -0.244 0.165
H17 2.549 -1.543 0.911
H18 2.725 4.604 2.435
H19 3.390 0.382 2.114
H20 -0.481 -2.308 -2.374
C21 -2.994 -0.210 -1.566
C22 -1.055 -1.593 -1.801

Bonds of each atom but hydrogen, with their lengths:
C2: C4 1.209, H18 1.061
C4: C2 1.209, C9 1.420
C5: H1 1.080, C21 1.389, C22 1.388
Cl6: C21 1.731
C8: C13 1.469, C14 1.348, H15 1.084
C9: C4 1.420, C10 1.350, H19 1.084
C10: C9 1.350, H12 1.082, C14 1.446
C11: H7 1.079, C16 1.390, C21 1.387
C13: C8 1.469, C16 1.398, C22 1.399
C14: C8 1.348, C10 1.446, H17 1.083
C16: H3 1.081, C11 1.390, C13 1.398
C21: C5 1.389, Cl6 1.731, C11 1.387
C22: C5 1.388, C13 1.399, H20 1.081

Double bonds: C8=C14, C9=C10
Triple bond: C2#C4
Aromatic bonds: C5:C21, C5:C22, C11:C16, C11:C21, C13:C16, C13:C22

C9=C10 E: C4 and C14 on opposite sides
C14=C8 Z: C10 and C13 on the same side

SMILES: C#C/C=C/C=C\c1ccc(Cl)cc1

Atoms in the order of the SMILES: C2, C4, C9, C10, C14, C8, C13, C16, C11, C21, Cl6, C5, C22

---

Positions:
C1 0.403 0.001 -0.064
H2 -1.519 1.263 1.447
N3 1.728 -0.559 -0.319
C4 -0.771 -3.538 -1.178
H5 2.261 -0.530 0.543
O6 -0.231 -0.831 0.886
H7 0.937 0.633 2.546
H8 -0.440 2.579 3.272
C9 -0.380 0.060 -1.378
H10 0.251 -3.811 -1.409
H11 0.555 -1.621 -2.360
C12 -0.452 -1.253 -2.159
H13 2.226 0.012 -0.994
C14 0.463 1.388 0.559
H15 0.953 2.061 -0.149
H16 -1.354 2.744 0.472
H17 0.361 3.604 2.067
H18 -2.268 -2.083 -1.221
H19 -0.922 -1.040 -3.123
C20 -0.829 2.034 1.109
H21 -0.256 -1.718 0.514
C22 0.006 2.596 2.280
C23 1.089 1.540 1.964
C24 -1.243 -2.328 -1.480
H25 -1.392 -4.281 -0.698
H26 2.130 1.849 2.027
H27 -1.387 0.412 -1.143
H28 0.081 0.820 -2.014

Bonds of each atom but hydrogen, with their lengths:
C1: N3 1.461, O6 1.413, C9 1.531, C14 1.522
N3: C1 1.461, H5 1.014, H13 1.015
C4: H10 1.083, C24 1.333, H25 1.081
O6: C1 1.413, H21 0.962
C9: C1 1.531, C12 1.529, H27 1.092, H28 1.093
C12: C9 1.529, H11 1.091, H19 1.093, C24 1.497
C14: C1 1.522, H15 1.093, C20 1.546, C23 1.546
C20: H2 1.088, C14 1.546, H16 1.089, C22 1.544
C22: H8 1.088, H17 1.090, C20 1.544, C23 1.545
C23: H7 1.088, C14 1.546, C22 1.545, H26 1.088
C24: C4 1.333, C12 1.497, H18 1.085

Double bond: C4=C24

SMILES: C=CCC[C@](N)(O)C1CCC1

Atoms in the order of the SMILES: C4, C24, C12, C9, C1, N3, O6, C14, C20, C22, C23

---

Positions:
H1 -2.046 -1.078 -1.035
H2 1.028 0.633 2.155
O3 -0.796 -1.866 -2.401
C4 0.978 0.971 1.121
C5 0.039 -0.490 -0.690
H6 1.931 0.777 0.632
C7 -0.119 0.267 0.401
H8 0.793 2.044 1.135
H9 1.039 -0.608 -1.088
C10 -1.024 -1.192 -1.420
Br11 -1.825 0.542 1.186

Bonds of each atom but hydrogen, with their lengths:
O3: C10 1.212
C4: H2 1.089, H6 1.089, C7 1.489, H8 1.089
C5: C7 1.337, H9 1.083, C10 1.468
C7: C4 1.489, C5 1.337, Br11 1.898
C10: H1 1.098, O3 1.212, C5 1.468
Br11: C7 1.898

Double bonds: O3=C10, C5=C7

C7=C5 Z: Br11 and C10 on the same side

SMILES: C/C(Br)=C/C=O

Atoms in the order of the SMILES: C4, C7, Br11, C5, C10, O3

---

Positions:
H1 0.865 0.827 -0.044
C2 -0.246 -0.115 -1.602
N3 -0.671 3.141 2.033
H4 0.948 1.007 3.695
H5 0.514 -1.138 2.501
H6 -0.965 -0.348 3.025
C7 0.345 -0.119 -0.193
H8 -1.182 -1.284 0.759
H9 -0.218 -2.248 -1.954
C10 -0.060 2.202 2.319
H11 -1.437 0.456 0.782
H12 1.287 1.213 -2.380
H13 -1.321 -1.350 -2.995
C14 -0.683 -0.327 0.905
Cl15 1.646 -1.366 -0.040
H16 1.612 0.990 2.073
C17 0.681 0.981 2.639
C18 -0.929 -1.422 -1.982
C19 -0.131 -0.279 2.326
C20 0.800 0.272 -2.639
H21 -1.760 -1.662 -1.321
H22 -1.003 0.676 -1.572
H23 0.337 0.388 -3.617
H24 1.568 -0.497 -2.716

Bonds of each atom but hydrogen, with their lengths:
C2: C7 1.528, C18 1.523, C20 1.523, H22 1.095
N3: C10 1.156
C7: H1 1.090, C2 1.528, C14 1.518, Cl15 1.809
C10: N3 1.156, C17 1.464
C14: C7 1.518, H8 1.089, H11 1.094, C19 1.525
Cl15: C7 1.809
C17: H4 1.090, C10 1.464, H16 1.090, C19 1.531
C18: C2 1.523, H9 1.090, H13 1.089, H21 1.089
C19: H5 1.088, H6 1.090, C14 1.525, C17 1.531
C20: C2 1.523, H12 1.091, H23 1.088, H24 1.090

Triple bond: N3#C10

C7 [C@H]: H1, Cl15, C14 anticlockwise seen from C2

SMILES: CC(C)[C@H](Cl)CCCC#N

Atoms in the order of the SMILES: C18, C2, C20, C7, Cl15, C14, C19, C17, C10, N3

---

Positions:
H1 0.030 -2.253 3.238
H2 1.248 1.704 1.431
H3 -0.527 -0.872 -1.491
C4 1.128 2.482 -0.558
H5 0.064 -3.705 2.188
H6 1.600 3.419 -0.291
H7 -0.169 0.842 -3.204
C8 -0.422 -2.751 2.390
H9 -0.003 3.890 -3.067
C10 0.154 -0.675 1.194
H11 -1.602 -3.112 0.330
H12 1.172 2.873 -3.890
N13 -1.818 -3.120 2.805
C14 -0.434 -1.882 1.172
C15 -0.067 0.064 -1.218
O16 -2.500 -3.699 1.961
C17 0.325 0.288 0.109
C18 0.916 3.318 -2.929
C19 0.929 1.513 0.415
H20 0.567 -0.379 2.148
H21 1.704 4.017 -2.654
C22 0.732 2.263 -1.876
O23 -2.186 -2.839 3.926
C24 0.138 1.039 -2.185
O25 -0.979 -2.427 0.053

Bonds of each atom but hydrogen, with their lengths:
C4: H6 1.083, C19 1.388, C22 1.394
C8: H1 1.082, H5 1.090, N13 1.502, C14 1.496
C10: C14 1.343, C17 1.461, H20 1.081
N13: C8 1.502, O16 1.230, O23 1.213
C14: C8 1.496, C10 1.343, O25 1.359
C15: H3 1.078, C17 1.402, C24 1.388
O16: N13 1.230
C17: C10 1.461, C15 1.402, C19 1.400
C18: H9 1.091, H12 1.090, H21 1.089, C22 1.502
C19: H2 1.082, C4 1.388, C17 1.400
C22: C4 1.394, C18 1.502, C24 1.395
O23: N13 1.213
C24: H7 1.082, C15 1.388, C22 1.395
O25: H11 0.966, C14 1.359

Double bonds: C10=C14, N13=O16
Aromatic bonds: C4:C19, C4:C22, C15:C17, C15:C24, C17:C19, C22:C24

C10=C14 Z: C17 and O25 on the same side

SMILES: Cc1ccc(/C=C(\O)C[N+](=O)[O-])cc1

Atoms in the order of the SMILES: C18, C22, C24, C15, C17, C10, C14, O25, C8, N13, O16, O23, C19, C4

---

Positions:
H1 1.781 -2.603 2.444
H2 0.960 -1.101 -1.039
C3 -0.148 0.337 -2.223
H4 -1.741 -2.174 2.124
H5 2.545 2.867 -2.073
H6 0.821 2.954 -1.611
C7 -1.256 -1.404 2.725
C8 -2.412 1.012 -2.158
C9 1.466 -2.127 1.513
H10 2.363 -1.762 1.009
C11 1.682 2.301 -1.734
S12 1.330 1.112 -3.029
H13 -3.032 1.893 -2.233
H14 -0.460 -0.407 -2.963
C15 -2.917 -0.218 -2.101
H16 1.909 1.766 -0.815
H17 1.016 -2.896 0.884
H18 1.354 0.133 3.916
H19 0.398 1.388 3.128
Si20 0.268 -0.744 1.868
H21 -0.976 0.863 0.276
O22 -1.095 1.372 -2.128
C23 -0.247 0.055 0.264
O24 2.395 0.083 -2.980
H25 -2.310 -1.103 -1.991
H26 1.977 0.945 2.478
C27 0.226 -0.311 -0.934
C28 1.075 0.551 2.947
H29 -1.002 -1.841 3.692
H30 -3.987 -0.333 -2.150
H31 -1.983 -0.610 2.899

Bonds of each atom but hydrogen, with their lengths:
C3: S12 1.853, H14 1.095, O22 1.406, C27 1.490
C7: H4 1.091, Si20 1.869, H29 1.091, H31 1.091
C8: H13 1.080, C15 1.331, O22 1.366
C9: H1 1.092, H10 1.092, H17 1.091, Si20 1.864
C11: H5 1.086, H6 1.088, S12 1.793, H16 1.087
S12: C3 1.853, C11 1.793, O24 1.482
C15: C8 1.331, H25 1.079, H30 1.077
Si20: C7 1.869, C9 1.864, C23 1.865, C28 1.869
O22: C3 1.406, C8 1.366
C23: Si20 1.865, H21 1.088, C27 1.339
O24: S12 1.482
C27: H2 1.083, C3 1.490, C23 1.339
C28: H18 1.092, H19 1.092, Si20 1.869, H26 1.090

Double bonds: C8=C15, S12=O24, C23=C27

C3 [C@H]: H14, C27, S12 anticlockwise seen from O22
C27=C23 E: C3 and Si20 on opposite sides

SMILES: C=CO[C@H](/C=C/[Si](C)(C)C)[S@@](C)=O

Atoms in the order of the SMILES: C15, C8, O22, C3, C27, C23, Si20, C28, C7, C9, S12, C11, O24

---

Positions:
H1 0.205 0.523 1.452
C2 -0.397 -1.419 -1.960
H3 -2.414 -1.403 1.509
Si4 -0.534 -1.252 -0.104
H5 -2.623 -2.550 0.190
H6 0.785 1.078 -1.497
H7 -1.017 -0.685 -2.478
O8 -0.002 3.451 -0.016
H9 -2.984 -0.843 -0.062
C10 0.560 -2.510 0.735
Br11 2.734 0.362 -0.179
H12 1.386 4.187 1.421
H13 1.952 3.137 -0.767
C14 0.859 3.291 1.121
C15 0.976 1.205 -0.433
H16 0.634 -1.290 -2.295
C17 -0.083 0.514 0.398
H18 1.591 -2.437 0.394
C19 1.186 2.672 -0.157
H20 0.201 -3.519 0.525
H21 0.553 -2.376 1.817
H22 -0.990 1.124 0.314
C23 -2.302 -1.536 0.432
H24 0.446 2.689 1.919
H25 -0.724 -2.410 -2.277

Bonds of each atom but hydrogen, with their lengths:
C2: Si4 1.869, H7 1.092, H16 1.092, H25 1.091
Si4: C2 1.869, C10 1.866, C17 1.891, C23 1.869
O8: C14 1.435, C19 1.428
C10: Si4 1.866, H18 1.088, H20 1.091, H21 1.090
Br11: C15 1.966
C14: O8 1.435, H12 1.082, C19 1.457, H24 1.082
C15: H6 1.088, Br11 1.966, C17 1.513, C19 1.507
C17: H1 1.093, Si4 1.891, C15 1.513, H22 1.096
C19: O8 1.428, H13 1.084, C14 1.457, C15 1.507
C23: H3 1.091, Si4 1.869, H5 1.091, H9 1.091

C15 [C@H]: H6, Br11, C19 anticlockwise seen from C17

SMILES: C[Si](C)(C)C[C@H](Br)[C@@H]1CO1

Atoms in the order of the SMILES: C23, Si4, C10, C2, C17, C15, Br11, C19, C14, O8